Computed isomers of C13H11ClO3 (gas phase, 298.15 K, ±3 kJ/mol)

| isomer | ΔH relative to the lowest isomer listed (kJ/mol) |
| --- | --- |
| O=C(Cc1ccco1)OCc1ccc(Cl)cc1 | 44 |
| C=C/C=C(/C(=O)C(=O)OC)c1ccc(Cl)cc1 | 112 |
| C=C/C=C(/C(=O)OC(C)=O)c1ccc(Cl)cc1 | 42 |
| C#CCCC(=O)OC(=O)Cc1ccc(Cl)cc1 | 121 |
| O=C(O)[C@H](Cc1ccc(Cl)cc1)c1ccco1 | 0 |